# Calculated bond dissociation enthalpies (isolated molecules, 298.15 K, ±2 kJ/mol)

## CC(C)(C)CC(=O)OC[N+](=O)[O-]

| bond | radicals formed | bond dissociation enthalpy (kJ/mol) |
| --- | --- | --- |
| C-C | [CH3] + C[C](C)CC(=O)OC[N+](=O)[O-] | 362 |
| C-C | C[C](C)C + [CH2]C(=O)OC[N+](=O)[O-] | 350 |
| C-C | [CH2]C(C)(C)C + O=[C]OC[N+](=O)[O-] | 411 |
| C-O | CC(C)(C)C[C]=O + [O]C[N+](=O)[O-] | 415 |
| C-O | CC(C)(C)CC([O])=O + [CH2][N+](=O)[O-] | 366 |
| C-H | [CH2]C(C)(C)CC(=O)OC[N+](=O)[O-] + [H] | 430 |
| C-H | CC(C)(C)[CH]C(=O)OC[N+](=O)[O-] + [H] | 397 |
| C-H | CC(C)(C)CC(=O)O[CH][N+](=O)[O-] + [H] | 416 |
| C-N | [CH2]OC(=O)CC(C)(C)C + O=[N+][O-] | 249 |

## CC(C)(C)COC(=O)CBr

| bond | radicals formed | bond dissociation enthalpy (kJ/mol) |
| --- | --- | --- |
| C-C | [CH3] + C[C](C)COC(=O)CBr | 366 |
| C-C | C[C](C)C + [CH2]OC(=O)CBr | 370 |
| C-O | [CH2]C(C)(C)C + [O]C(=O)CBr | 384 |
| C-O | CC(C)(C)C[O] + O=[C]CBr | 409 |
| C-C | CC(C)(C)CO[C]=O + [CH2]Br | 374 |
| C-Br | [CH2]C(=O)OCC(C)(C)C + [Br] | 265 |
| C-H | [CH2]C(C)(C)COC(=O)CBr + [H] | 430 |
| C-H | CC(C)(C)[CH]OC(=O)CBr + [H] | 415 |
| C-H | CC(C)(C)COC(=O)[CH]Br + [H] | 391 |

## CC(C)(C)COC(=O)CC(=O)O

| bond | radicals formed | bond dissociation enthalpy (kJ/mol) |
| --- | --- | --- |
| C-C | [CH3] + C[C](C)COC(=O)CC(=O)O | 367 |
| C-C | C[C](C)C + [CH2]OC(=O)CC(=O)O | 373 |
| C-O | [CH2]C(C)(C)C + [O]C(=O)CC(=O)O | 391 |
| C-O | CC(C)(C)C[O] + O=[C]CC(=O)O | 422 |
| C-C | CC(C)(C)CO[C]=O + [CH2]C(=O)O | 366 |
| C-C | [CH2]C(=O)OCC(C)(C)C + O=[C]O | 365 |
| C-O | CC(C)(C)COC(=O)C[C]=O + [OH] | 459 |
| C-H | [CH2]C(C)(C)COC(=O)CC(=O)O + [H] | 430 |
| C-H | CC(C)(C)[CH]OC(=O)CC(=O)O + [H] | 417 |
| C-H | CC(C)(C)COC(=O)[CH]C(=O)O + [H] | 391 |
| O-H | CC(C)(C)COC(=O)CC([O])=O + [H] | 464 |

## CC(C)(C)COC(=O)CC(C)(C)C

| bond | radicals formed | bond dissociation enthalpy (kJ/mol) |
| --- | --- | --- |
| C-C | [CH3] + C[C](C)COC(=O)CC(C)(C)C | 370 |
| C-C | C[C](C)C + [CH2]OC(=O)CC(C)(C)C | 367 |
| C-O | [CH2]C(C)(C)C + CC(C)(C)CC([O])=O | 378 |
| C-O | CC(C)(C)C[O] + CC(C)(C)C[C]=O | 415 |
| C-C | CC(C)(C)CO[C]=O + [CH2]C(C)(C)C | 392 |
| C-C | [CH2]C(=O)OCC(C)(C)C + C[C](C)C | 349 |
| C-C | C[C](C)CC(=O)OCC(C)(C)C + [CH3] | 364 |
| C-H | [CH2]C(C)(C)COC(=O)CC(C)(C)C + [H] | 430 |
| C-H | CC(C)(C)[CH]OC(=O)CC(C)(C)C + [H] | 413 |
| C-H | CC(C)(C)[CH]C(=O)OCC(C)(C)C + [H] | 398 |
| C-H | [CH2]C(C)(C)CC(=O)OCC(C)(C)C + [H] | 429 |

## CC(C)(C)COC(=O)CC(F)F

| bond | radicals formed | bond dissociation enthalpy (kJ/mol) |
| --- | --- | --- |
| C-C | [CH3] + C[C](C)COC(=O)CC(F)F | 366 |
| C-C | C[C](C)C + [CH2]OC(=O)CC(F)F | 369 |
| C-O | [CH2]C(C)(C)C + [O]C(=O)CC(F)F | 390 |
| C-O | CC(C)(C)C[O] + O=[C]CC(F)F | 423 |
| C-C | CC(C)(C)CO[C]=O + [CH2]C(F)F | 394 |
| C-C | [CH2]C(=O)OCC(C)(C)C + F[CH]F | 380 |
| C-F | CC(C)(C)COC(=O)C[CH]F + [F] | 508 |
| C-H | [CH2]C(C)(C)COC(=O)CC(F)F + [H] | 430 |
| C-H | CC(C)(C)[CH]OC(=O)CC(F)F + [H] | 416 |
| C-H | CC(C)(C)COC(=O)[CH]C(F)F + [H] | 411 |
| C-H | CC(C)(C)COC(=O)C[C](F)F + [H] | 429 |

## CC(C)(C)COC(=O)CC=O

| bond | radicals formed | bond dissociation enthalpy (kJ/mol) |
| --- | --- | --- |
| C-C | [CH3] + C[C](C)COC(=O)CC=O | 366 |
| C-C | C[C](C)C + [CH2]OC(=O)CC=O | 369 |
| C-O | [CH2]C(C)(C)C + [O]C(=O)CC=O | 387 |
| C-O | CC(C)(C)C[O] + O=[C]CC=O | 418 |
| C-C | CC(C)(C)CO[C]=O + [CH2]C=O | 353 |
| C-C | [CH2]C(=O)OCC(C)(C)C + [CH]=O | 326 |
| C-H | [CH2]C(C)(C)COC(=O)CC=O + [H] | 430 |
| C-H | CC(C)(C)[CH]OC(=O)CC=O + [H] | 415 |
| C-H | CC(C)(C)COC(=O)[CH]C=O + [H] | 379 |
| C-H | CC(C)(C)COC(=O)C[C]=O + [H] | 375 |

## CC(C)(C)COC(=O)CCN

| bond | radicals formed | bond dissociation enthalpy (kJ/mol) |
| --- | --- | --- |
| C-C | [CH3] + C[C](C)COC(=O)CCN | 369 |
| C-C | C[C](C)C + [CH2]OC(=O)CCN | 367 |
| C-O | [CH2]C(C)(C)C + NCCC([O])=O | 383 |
| C-O | CC(C)(C)C[O] + NCC[C]=O | 419 |
| C-C | CC(C)(C)CO[C]=O + [CH2]CN | 398 |
| C-C | [CH2]C(=O)OCC(C)(C)C + [CH2]N | 336 |
| C-N | [CH2]CC(=O)OCC(C)(C)C + [NH2] | 364 |
| C-H | [CH2]C(C)(C)COC(=O)CCN + [H] | 430 |
| C-H | CC(C)(C)[CH]OC(=O)CCN + [H] | 413 |
| C-H | CC(C)(C)COC(=O)[CH]CN + [H] | 404 |
| C-H | CC(C)(C)COC(=O)C[CH]N + [H] | 385 |
| N-H | CC(C)(C)COC(=O)CC[NH] + [H] | 424 |

## CC(C)(C)COC(=O)CCO

| bond | radicals formed | bond dissociation enthalpy (kJ/mol) |
| --- | --- | --- |
| C-C | [CH3] + C[C](C)COC(=O)CCO | 369 |
| C-C | C[C](C)C + [CH2]OC(=O)CCO | 368 |
| C-O | [CH2]C(C)(C)C + [O]C(=O)CCO | 388 |
| C-O | CC(C)(C)C[O] + O=[C]CCO | 422 |
| C-C | CC(C)(C)CO[C]=O + [CH2]CO | 401 |
| C-C | [CH2]C(=O)OCC(C)(C)C + [CH2]O | 358 |
| C-O | [CH2]CC(=O)OCC(C)(C)C + [OH] | 404 |
| C-H | [CH2]C(C)(C)COC(=O)CCO + [H] | 430 |
| C-H | CC(C)(C)[CH]OC(=O)CCO + [H] | 414 |
| C-H | CC(C)(C)COC(=O)[CH]CO + [H] | 410 |
| C-H | CC(C)(C)COC(=O)C[CH]O + [H] | 397 |
| O-H | CC(C)(C)COC(=O)CC[O] + [H] | 452 |